Electron affinities of radicals (calculated, isolated molecules, 298.15 K, ±0.5 kcal/mol)

radical: anion | electron affinity (kcal/mol)
[C]#CCPCC(F)F: [C-]#CCPCC(F)F | 77.5
[CH2]C(=O)C1CCCCC1C: [CH2-]C(=O)C1CCCCC1C | 44.8
CC(=O)[C]1CCCCC1C: CC(=O)[C-]1CCCCC1C | 35.0
[NH]Cc1c[nH]c(Cl)n1: [NH-]Cc1c[nH]c(Cl)n1 | 23.2
NCC1=C[N]C(Cl)=N1: NCc1c[n-]c(Cl)n1 | 67.8
C=C[C](N)C(=O)NCC(C)=O: C=C[C-](N)C(=O)NCC(C)=O | 38.0
C=CC([NH])C(=O)NCC(C)=O: C=CC([NH-])C(=O)NCC(C)=O | 45.0
C=CC(N)C(=O)[N]CC(C)=O: C=CC(N)C(=O)[N-]CC(C)=O | 78.1
C=CC(N)C(=O)N[CH]C(C)=O: C=CC(N)C(=O)N[CH-]C(C)=O | 41.8
[CH2]C(=O)CNC(=O)C(N)C=C: C=CC(N)C(=O)NCC([CH2-])=O | 55.7
N#C[C](CB(O)O)C(F)(F)F: N#C[C-](CB(O)O)C(F)(F)F | 61.2
N#CC(CB([O])O)C(F)(F)F: N#CC(CB([O-])O)C(F)(F)F | 86.0